# Computed bond dissociation enthalpies (gas phase, 298.15 K, from a machine-learned potential, ±2 kJ/mol)

## CC(C)(C)c1ccc(C2CC2)nc1

bond	radicals formed	bond dissociation enthalpy (kJ/mol)
C-C	methyl radical, [CH3] + C[C](C)c1ccc(C2CC2)nc1	318
C-C	tert-butyl radical, C[C](C)C + [c]1ccc(C2CC2)nc1	416
C-C	CC(C)(C)c1cc[c]nc1 + [CH]1CC1	463
C-H	[CH2]C(C)(C)c1ccc(C2CC2)nc1 + hydrogen atom, [H]	429
C-H	CC(C)(C)c1[c]cc(C2CC2)nc1 + hydrogen atom, [H]	463
C-H	CC(C)(C)c1c[c]c(C2CC2)nc1 + hydrogen atom, [H]	471
C-H	CC(C)(C)c1ccc([C]2CC2)nc1 + hydrogen atom, [H]	423
C-H	CC(C)(C)c1ccc(C2[CH]C2)nc1 + hydrogen atom, [H]	461
C-H	CC(C)(C)c1[c]nc(C2CC2)cc1 + hydrogen atom, [H]	440

## CC(C)(C)c1ccc(C=O)cn1

bond	radicals formed	bond dissociation enthalpy (kJ/mol)
C-C	methyl radical, [CH3] + C[C](C)c1ccc(C=O)cn1	311
C-C	tert-butyl radical, C[C](C)C + O=Cc1cc[c]nc1	403
C-C	CC(C)(C)c1cc[c]cn1 + formyl radical, [CH]=O	414
C-H	[CH2]C(C)(C)c1ccc(C=O)cn1 + hydrogen atom, [H]	428
C-H	CC(C)(C)c1[c]cc(C=O)cn1 + hydrogen atom, [H]	469
C-H	CC(C)(C)c1c[c]c(C=O)cn1 + hydrogen atom, [H]	469
C-H	CC(C)(C)c1ccc([C]=O)cn1 + hydrogen atom, [H]	379
C-H	CC(C)(C)c1ccc(C=O)[c]n1 + hydrogen atom, [H]	447

## CC(C)(C)c1ccc(CN)nc1

bond	radicals formed	bond dissociation enthalpy (kJ/mol)
C-C	methyl radical, [CH3] + C[C](C)c1ccc(CN)nc1	318
C-C	tert-butyl radical, C[C](C)C + NCc1cc[c]cn1	416
C-C	CC(C)(C)c1cc[c]nc1 + [CH2]N	386
C-N	[CH2]c1ccc(C(C)(C)C)cn1 + amino radical, [NH2]	313
C-H	[CH2]C(C)(C)c1ccc(CN)nc1 + hydrogen atom, [H]	427
C-H	CC(C)(C)c1[c]cc(CN)nc1 + hydrogen atom, [H]	462
C-H	CC(C)(C)c1c[c]c(CN)nc1 + hydrogen atom, [H]	470
C-H	CC(C)(C)c1ccc([CH]N)nc1 + hydrogen atom, [H]	322
N-H	CC(C)(C)c1ccc(C[NH])nc1 + hydrogen atom, [H]	418
C-H	CC(C)(C)c1[c]nc(CN)cc1 + hydrogen atom, [H]	442

## CC(C)(C)c1ccc(Cc2ccccc2)nc1

bond	radicals formed	bond dissociation enthalpy (kJ/mol)
C-C	methyl radical, [CH3] + C[C](C)c1ccc(Cc2ccccc2)nc1	318
C-C	tert-butyl radical, C[C](C)C + [c]1ccc(Cc2ccccc2)nc1	416
C-C	CC(C)(C)c1cc[c]nc1 + benzyl radical, [CH2]c1ccccc1	365
C-C	[CH2]c1ccc(C(C)(C)C)cn1 + phenyl radical, [c]1ccccc1	384
C-H	[CH2]C(C)(C)c1ccc(Cc2ccccc2)nc1 + hydrogen atom, [H]	428
C-H	CC(C)(C)c1[c]cc(Cc2ccccc2)nc1 + hydrogen atom, [H]	463
C-H	CC(C)(C)c1c[c]c(Cc2ccccc2)nc1 + hydrogen atom, [H]	470
C-H	CC(C)(C)c1ccc([CH]c2ccccc2)nc1 + hydrogen atom, [H]	342
C-H	CC(C)(C)c1ccc(Cc2[c]cccc2)nc1 + hydrogen atom, [H]	471
C-H	CC(C)(C)c1ccc(Cc2c[c]ccc2)nc1 + hydrogen atom, [H]	470
C-H	CC(C)(C)c1ccc(Cc2cc[c]cc2)nc1 + hydrogen atom, [H]	472
C-H	CC(C)(C)c1[c]nc(Cc2ccccc2)cc1 + hydrogen atom, [H]	439